**Calculated enthalpies of homolysis (gas phase, 298.15 K, ±2 kJ/mol)**

C=CC(OC#N)P(C)C

| bond | radicals formed | enthalpy of homolysis (kJ/mol) |
| --- | --- | --- |
| C-H | [CH]=CC(OC#N)P(C)C + [H] | 470 |
| C-H | C=[C]C(OC#N)P(C)C + [H] | 456 |
| C-O | C=CC([O])P(C)C + [C]#N | 413 |
| C-C | [CH]=C + CP(C)[CH]OC#N | 413 |
| C-H | [CH2]P(C)C(C=C)OC#N + [H] | 410 |
| C-H | C=C[C](OC#N)P(C)C + [H] | 353 |
| C-P | C=CC(OC#N)[P]C + [CH3] | 317 |
| C-P | C=C[CH]OC#N + C[P]C | 244 |
| C-O | C=C[CH]P(C)C + N#C[O] | 207 |

C=CC(OC#N)SC

| bond | radicals formed | enthalpy of homolysis (kJ/mol) |
| --- | --- | --- |
| C-H | [CH]=CC(OC#N)SC + [H] | 470 |
| C-H | C=[C]C(OC#N)SC + [H] | 460 |
| C-O | C=CC([O])SC + [C]#N | 437 |
| C-C | [CH]=C + CS[CH]OC#N | 409 |
| C-H | [CH2]SC(C=C)OC#N + [H] | 402 |
| C-H | C=C[C](OC#N)SC + [H] | 350 |
| C-S | C=CC([S])OC#N + [CH3] | 316 |
| C-S | C=C[CH]OC#N + C[S] | 250 |
| C-O | C=C[CH]SC + N#C[O] | 202 |

C=CC(OC#N)[N+](=O)[O-]

| bond | radicals formed | enthalpy of homolysis (kJ/mol) |
| --- | --- | --- |
| C-H | [CH]=CC(OC#N)[N+](=O)[O-] + [H] | 470 |
| C-H | C=[C]C(OC#N)[N+](=O)[O-] + [H] | 466 |
| C-O | C=CC([O])[N+](=O)[O-] + [C]#N | 435 |
| C-C | [CH]=C + N#CO[CH][N+](=O)[O-] | 431 |
| C-H | C=C[C](OC#N)[N+](=O)[O-] + [H] | 364 |
| C-O | C=C[CH][N+](=O)[O-] + N#C[O] | 187 |
| C-N | C=C[CH]OC#N + O=[N+][O-] | 172 |

C=CC(S)OC#N

| bond | radicals formed | enthalpy of homolysis (kJ/mol) |
| --- | --- | --- |
| C-H | [CH]=CC(S)OC#N + [H] | 468 |
| C-H | C=[C]C(S)OC#N + [H] | 457 |
| C-O | C=CC([O])S + [C]#N | 439 |
| C-C | [CH]=C + N#CO[CH]S | 409 |
| S-H | C=CC([S])OC#N + [H] | 368 |
| C-H | C=C[C](S)OC#N + [H] | 351 |
| C-S | C=C[CH]OC#N + [SH] | 252 |
| C-O | C=C[CH]S + N#C[O] | 200 |